## Bond dissociation enthalpy by substituent, computed (isolated molecules, 298.15 K, from a machine-learned potential, ±0.03 eV)

| substituent | molecule | product | bond dissociation enthalpy (eV) |
| --- | --- | --- | --- |
| methoxycarbonyl | COC(=O)C1CN(C(=O)OC)CCO1 | COC(=O)[C]1CN(C(=O)OC)CCO1 + [H] | 3.800 |
| carboxy | COC(=O)C1CN(C(=O)O)CCO1 | COC(=O)[C]1CN(C(=O)O)CCO1 + [H] | 3.826 |
| formyl | COC(=O)C1CN(C=O)CCO1 | COC(=O)[C]1CN(C=O)CCO1 + [H] | 3.845 |
| nitro | COC(=O)C1CN([N+](=O)[O-])CCO1 | COC(=O)[C]1CN([N+](=O)[O-])CCO1 + [H] | 3.861 |
| vinyl | C=CN1CCOC(C(=O)OC)C1 | C=CN1CCO[C](C(=O)OC)C1 + [H] | 3.804 |

| substituent | molecule | product | bond dissociation enthalpy (eV) |
| --- | --- | --- | --- |
| phenoxy | C=C(C)C(CN)COc1ccccc1 | C=C(C)C(C[NH])COc1ccccc1 + [H] | 4.336 |
| vinyl | C=CCC(CN)C(=C)C | C=CCC(C[NH])C(=C)C + [H] | 4.348 |
| propargyl | C#CCCC(CN)C(=C)C | C#CCCC(C[NH])C(=C)C + [H] | 4.352 |
| acetamido | C=C(C)C(CN)CNC(C)=O | C=C(C)C(C[NH])CNC(C)=O + [H] | 4.362 |
| H | C=C(C)C(C)CN | C=C(C)C(C)C[NH] + [H] | 4.347 |

| substituent | molecule | product | bond dissociation enthalpy (eV) |
| --- | --- | --- | --- |
| hydroxymethyl | OCc1ccc2cccc(O)c2c1 | OCc1[c]c2c(O)cccc2cc1 + [H] | 4.918 |
| methylthio | CSc1ccc2cccc(O)c2c1 | CSc1[c]c2c(O)cccc2cc1 + [H] | 4.923 |
| benzyl | Oc1cccc2ccc(Cc3ccccc3)cc12 | Oc1cccc2ccc(Cc3ccccc3)[c]c12 + [H] | 4.856 |
| vinyl | C=Cc1ccc2cccc(O)c2c1 | C=Cc1[c]c2c(O)cccc2cc1 + [H] | 4.873 |
| chloro | Oc1cccc2ccc(Cl)cc12 | Oc1cccc2ccc(Cl)[c]c12 + [H] | 4.949 |